Geometry (calculated, gas phase, Å, at the energy minimum)

C=C/C=C\C=C/N(C)C, C8H13N

Rotational constants (GHz): 5.568, 0.601, 0.569

22
C=C/C=C\C=C/N(C)C C8H13N
C -0.703 0.975 0.935
H 1.030 -1.456 -4.635
H -0.528 1.420 3.660
H 1.445 0.289 2.654
C -1.119 0.589 3.248
C 0.543 -0.031 -3.154
C 0.229 -0.972 -2.097
H -0.576 1.489 -1.069
C -0.477 0.678 -0.361
H 0.348 -2.021 -2.343
N -0.563 0.085 2.006
H -1.141 -0.212 3.984
H -0.371 -1.461 -0.156
H 1.163 0.315 -5.147
H -1.043 1.974 1.193
H 0.464 1.026 -2.933
H 1.200 -0.785 1.268
H 0.717 -1.313 2.883
C 0.933 -0.409 -4.380
H -2.138 0.930 3.085
C -0.187 -0.652 -0.852
C 0.774 -0.458 2.210

C=C/C=C/C=C/P(C)C, C8H13P

Rotational constants (GHz): 5.030, 0.387, 0.378

22
C=C/C=C/C=C/P(C)C C8H13P
H 2.581 0.697 -1.488
C 0.486 0.090 0.070
C -1.987 0.567 3.061
H -1.577 -0.270 0.236
H 0.749 0.796 -3.996
C 1.688 0.867 -3.459
C 1.644 0.630 -2.031
C -0.626 -0.208 0.765
H 3.761 1.238 -3.614
C 0.516 0.334 -1.356
H 2.806 1.330 -5.193
H -2.243 0.354 4.099
H -0.853 -2.902 2.150
C -1.488 -2.127 2.576
C 2.812 1.161 -4.127
P -0.594 -0.519 2.548
H -0.424 0.267 -1.894
H -1.683 1.610 2.992
H -2.872 0.412 2.441
H -2.422 -2.083 2.014
H -1.709 -2.397 3.608
H 1.434 0.153 0.597

C=C/C=C\C=C\P(C)C, C8H13P

Rotational constants (GHz): 3.776, 0.436, 0.434

22
C=C/C=C\C=C\P(C)C C8H13P
C 1.348 -3.099 -0.979
C -1.873 2.843 -0.525
P 0.113 -2.372 0.174
H 0.772 -4.024 1.824
H -3.631 3.943 -0.940
H 2.370 -2.841 -0.696
C 0.326 1.762 -0.036
H -2.089 4.936 -0.712
H 1.158 -2.740 -1.989
H -1.169 0.178 -0.224
H 1.244 -4.183 -0.978
C -0.449 2.847 -0.251
H -2.388 1.892 -0.558
C -0.121 0.382 -0.038
H 1.915 -2.667 1.827
C 0.861 -2.940 1.756
H 1.758 -0.465 0.369
C 0.702 -0.659 0.180
H 0.321 -2.501 2.594
H 0.022 3.822 -0.221
H 1.381 1.918 0.158
C -2.571 3.967 -0.737

C=C/C=C/C=C/[S@@](C)=O, C7H10OS

Rotational constants (GHz): 5.044, 0.431, 0.415

19
C=C/C=C/C=C/[S@@](C)=O C7H10OS
H 4.790 -0.355 2.424
C 0.758 0.476 0.423
H -2.838 0.984 -3.032
C 3.773 -0.657 2.225
H -1.206 1.767 -1.047
C 1.586 -0.271 1.178
H 1.119 1.405 -0.006
C 2.958 0.090 1.468
H -4.071 -0.293 -2.852
C -3.082 0.040 -2.548
H 3.432 -1.586 2.660
H -0.985 -0.828 0.584
S -3.136 0.280 -0.765
H 3.322 1.019 1.043
H 1.217 -1.199 1.604
O -3.235 -1.066 -0.156
C -0.611 0.096 0.155
H -2.334 -0.719 -2.765
C -1.457 0.816 -0.592

C=C/C=C/C=C\[S@@](C)=O, C7H10OS

Rotational constants (GHz): 3.944, 0.529, 0.491

19
C=C/C=C/C=C\[S@@](C)=O C7H10OS
H 3.652 2.317 -0.411
O 0.732 1.864 1.565
C -0.400 -0.509 0.149
H -0.639 0.308 0.815
H 1.951 2.756 -0.786
H -3.475 -2.901 -0.966
C 2.041 0.084 0.050
C -2.750 -1.241 0.118
H 1.167 -1.505 -0.940
S 2.099 1.438 1.188
H -1.102 -2.166 -0.948
H -3.002 -0.426 0.787
H -4.733 -1.967 0.014
C 2.699 2.647 -0.004
H 2.825 3.579 0.541
C -1.361 -1.354 -0.275
C 0.975 -0.668 -0.275
C -3.706 -2.081 -0.300
H 3.026 -0.173 -0.322